Computed positions (Å), a relaxed molecule. Atoms in no particular order

atom x y z
H1 -3.007 -0.681 -0.011
Si2 -1.015 -0.112 1.320
C3 3.238 -2.103 -1.108
H4 1.887 -0.927 -2.192
C5 0.146 -0.300 -0.145
H6 -3.346 -0.839 1.720
C7 1.253 -1.068 -0.105
C8 -0.250 0.423 -1.389
H9 0.193 1.726 -3.736
C10 -0.192 -0.809 2.842
C11 -2.599 -1.016 0.943
C12 2.143 -1.343 -1.225
H13 0.529 2.326 -0.890
C14 0.572 1.654 -1.751
H15 3.510 -2.543 -0.158
N16 0.161 2.358 -2.945
H17 0.757 -0.313 3.048
O18 -1.229 0.105 -2.035
H19 -2.428 -2.090 0.873
C20 -1.362 1.711 1.541
H21 -0.005 -1.879 2.747
H22 -0.812 2.621 -2.860
H23 -2.067 1.876 2.359
H24 1.514 -1.567 0.824
H25 3.881 -2.302 -1.953
H26 -0.452 2.267 1.768
H27 1.619 1.355 -1.831
H28 -0.838 -0.665 3.710
H29 -1.805 2.136 0.638

SMILES: C=C/C=C(\C(=O)CN)[Si](C)(C)C